# Computed bond lengths and angles (isolated molecules, atoms numbered as in the SMILES, hydrogens last)

## O=Cc1ncc([N+](=O)[O-])o1

bond: length (Å)
O1=C2: 1.204
C2-C3: 1.478
C3:N4: 1.300
N4:C5: 1.378
C5:C6: 1.355
C6-N7: 1.433
N7=O8: 1.217
N7-O9: 1.224
C6:O10: 1.344
O10:C3: 1.350

angle: value (degrees)
O1-C2-C3: 123.1
C2-C3-N4: 125.7
C2-C3-O10: 119.4
N4-C3-O10: 114.9
C3-N4-C5: 104.5
N4-C5-C6: 107.3
C5-C6-N7: 131.4
C5-C6-O10: 110.4
N7-C6-O10: 118.2
C6-N7-O8: 117.9
C6-N7-O9: 115.1
O8-N7-O9: 127.0
C6-O10-C3: 102.9

## O=Cc1nccc(CCC[C@]23CCS[C@H]2CCCO3)n1

bond: length (Å)
O1=C2: 1.203
C2-C3: 1.502
C3:N4: 1.332
N4:C5: 1.332
C5:C6: 1.388
C6:C7: 1.391
C7-C8: 1.496
C8-C9: 1.532
C9-C10: 1.527
C10-C11: 1.532
C11-C12: 1.522
C12-C13: 1.521
C13-S14: 1.819
S14-C15: 1.829
C15-C16: 1.526
C16-C17: 1.521
C17-C18: 1.514
C18-O19: 1.421
C7:N20: 1.340
N20:C3: 1.333
C15-C11: 1.542
O19-C11: 1.429

angle: value (degrees)
O1-C2-C3: 124.2
C2-C3-N4: 118.3
C2-C3-N20: 114.2
N4-C3-N20: 127.5
C3-N4-C5: 115.1
N4-C5-C6: 122.6
C5-C6-C7: 117.7
C6-C7-C8: 122.4
C6-C7-N20: 120.2
C8-C7-N20: 117.3
C7-C8-C9: 110.2
C8-C9-C10: 115.0
C9-C10-C11: 116.5
C10-C11-C12: 113.0

## O=Cc1nccc2c1ccc1cnc(NO)nc12

bond: length (Å)
O1=C2: 1.209
C2-C3: 1.494
C3:N4: 1.325
N4:C5: 1.346
C5:C6: 1.375
C6:C7: 1.403
C7:C8: 1.413
C8:C9: 1.434
C9:C10: 1.359
C10:C11: 1.425
C11:C12: 1.415
C12:N13: 1.309
N13:C14: 1.359
C14-N15: 1.368
N15-O16: 1.404
C14:N17: 1.318
N17:C18: 1.354
C8:C3: 1.423
C18:C11: 1.398
C18:C7: 1.441

angle: value (degrees)
O1-C2-C3: 126.4
C2-C3-N4: 111.5
C2-C3-C8: 124.8
N4-C3-C8: 123.7
C3-N4-C5: 118.6
N4-C5-C6: 123.0
C5-C6-C7: 119.1
C6-C7-C8: 119.1
C6-C7-C18: 121.7
C8-C7-C18: 119.2
C7-C8-C9: 120.2
C7-C8-C3: 116.4
C9-C8-C3: 123.4
C8-C9-C10: 120.0

## O=Cc1nccc2ccc([N+](=O)[O-])cc12

bond: length (Å)
O1=C2: 1.208
C2-C3: 1.496
C3:N4: 1.318
N4:C5: 1.354
C5:C6: 1.369
C6:C7: 1.412
C7:C8: 1.417
C8:C9: 1.367
C9:C10: 1.408
C10-N11: 1.472
N11=O12: 1.219
N11-O13: 1.223
C10:C14: 1.367
C14:C15: 1.417
C15:C3: 1.428
C15:C7: 1.418

angle: value (degrees)
O1-C2-C3: 125.9
C2-C3-N4: 111.9
C2-C3-C15: 124.5
N4-C3-C15: 123.5
C3-N4-C5: 118.6
N4-C5-C6: 123.1
C5-C6-C7: 119.4
C6-C7-C8: 122.0
C6-C7-C15: 118.2
C8-C7-C15: 119.8
C7-C8-C9: 120.5
C8-C9-C10: 118.6
C9-C10-N11: 118.0
C9-C10-C14: 123.5

## O=Cc1ncccc1[C@H](F)[C@H](O)NC(=O)c1cnncn1

bond: length (Å)
O1=C2: 1.213
C2-C3: 1.485
C3:N4: 1.343
N4:C5: 1.327
C5:C6: 1.393
C6:C7: 1.383
C7:C8: 1.395
C8-C9: 1.507
C9-F10: 1.388
C9-C11: 1.525
C11-O12: 1.397
C11-N13: 1.449
N13-C14: 1.341
C14=O15: 1.227
C14-C16: 1.501
C16:C17: 1.395
C17:N18: 1.328
N18:N19: 1.334
N19:C20: 1.329
C20:N21: 1.337
C8:C3: 1.398
N21:C16: 1.322

angle: value (degrees)
O1-C2-C3: 125.4
C2-C3-N4: 111.7
C2-C3-C8: 124.6
N4-C3-C8: 123.7
C3-N4-C5: 117.9
N4-C5-C6: 122.9
C5-C6-C7: 118.9
C6-C7-C8: 119.4
C7-C8-C9: 118.5
C7-C8-C3: 117.2
C9-C8-C3: 124.3
C8-C9-F10: 107.9
C8-C9-C11: 114.1
F10-C9-C11: 106.2